Geometry, calculated (isolated molecules, Å, at the energy minimum)

10
C3H5ClS
H 1.288 -0.106 0.567
H 0.228 2.188 0.234
Cl 1.038 1.658 -1.892
H -1.025 1.442 -0.777
C 0.296 0.046 0.159
C -0.617 -0.927 0.199
H 0.827 -2.378 1.291
C 0.006 1.370 -0.445
S -0.440 -2.523 0.889
H -1.602 -0.771 -0.226
SMILES: S/C=C/CCl

10
C3H5ClS
H -1.335 -0.764 1.526
C -0.732 -0.098 0.919
C 0.649 -0.287 -1.148
H -1.374 0.628 0.427
H 0.272 -1.894 0.117
C 0.101 -0.842 -0.062
S 0.602 1.399 -1.614
Cl 0.272 0.851 2.084
H 0.339 1.903 -0.402
H 1.205 -0.896 -1.847
SMILES: S/C=C\CCl

24
C11H10N2O
C -0.729 1.353 -0.756
H -0.496 -2.597 3.425
C 1.051 -0.098 -1.536
C -0.707 -1.675 2.894
H 1.780 -0.353 -2.292
H 0.177 3.629 -3.779
N 1.517 -1.986 0.029
C 0.477 1.813 -2.958
C -1.570 -0.815 3.446
H -1.679 0.874 1.091
C -0.905 0.601 0.391
H -1.388 2.193 -0.928
C 0.868 -0.846 -0.380
C -0.090 -0.520 0.608
H 1.376 -3.264 1.729
N -0.091 3.054 -3.000
O 1.119 1.373 -3.895
C 0.014 -1.520 1.642
C 0.249 1.019 -1.713
C 1.001 -2.385 1.232
H 2.244 -2.453 -0.478
H -2.042 -1.046 4.390
H -0.357 3.517 -2.152
H -1.818 0.131 2.992
SMILES: C=Cc1c[nH]c2cc(C(N)=O)ccc12

46
C16H26N2O2
H -1.822 -1.744 -2.033
H 1.338 1.525 -1.171
O 0.972 -1.232 1.744
C -0.648 -0.090 -2.858
C 1.297 1.896 -3.879
H -0.107 -1.580 -0.377
C 1.732 0.478 -3.515
H 2.769 0.476 -3.168
H 1.874 -2.894 2.528
H -0.133 1.488 1.705
H 0.561 -2.907 4.521
C 0.832 -0.163 -2.457
H -1.110 2.120 3.689
H -0.943 -2.705 3.616
H 1.221 -0.611 4.056
C 1.059 0.477 -1.078
H 1.858 -0.047 -0.546
H -2.456 -0.152 -1.648
H 0.520 1.981 4.342
H -1.731 -0.034 4.516
C 0.086 -2.358 3.712
N -1.774 -0.901 0.654
H -0.315 1.356 -5.195
H -0.478 2.960 -4.500
H -0.414 0.246 5.652
H -2.164 -0.837 2.609
H -0.980 1.955 -2.272
C 0.011 -0.420 2.403
O -0.115 0.470 -0.272
H 1.454 2.568 -3.032
H -0.759 -0.666 -3.783
H 1.703 -0.141 -4.416
C -1.535 -0.725 -1.769
C -0.662 0.163 4.596
H -2.103 1.363 -3.483
N 0.262 0.992 2.489
H 1.922 2.271 -4.691
C -1.385 -0.734 1.854
C -0.820 -0.749 -0.428
H 1.100 -1.221 -2.385
C -1.054 1.348 -3.178
H 0.341 -3.216 1.696
C -0.175 1.936 -4.277
C 0.174 -0.853 3.847
C 0.860 -2.532 2.370
C -0.264 1.443 3.809
SMILES: C(=N/[C@H]1C[C@H]2CCCC[C@H]2CO1)/[C@@]12NCC[C@H]1CCO2

46
C16H26N2O2
N -3.117 1.196 2.079
C 2.225 1.177 -2.160
N -1.695 0.334 -0.987
O -0.180 1.561 -2.150
C -0.492 0.065 3.080
H -3.184 -0.392 4.247
C 3.138 -0.817 -0.896
H -4.251 -1.558 3.457
H -2.713 -1.874 1.662
C 2.280 0.359 -3.449
H 3.388 -1.281 -4.317
H 2.960 -1.477 -0.043
C 3.179 -1.621 -2.192
C 0.657 -0.269 -0.826
C 1.088 2.189 -2.184
H 0.520 -0.788 0.124
C -4.263 0.457 2.601
H -0.460 -1.978 2.418
H -0.938 0.661 3.881
H 1.108 2.776 -3.102
H -4.835 1.079 3.288
H 1.184 2.875 -1.331
H 3.983 -2.358 -2.143
H 2.447 1.033 -4.293
C -3.582 -0.717 3.285
H 0.445 -0.972 -1.633
H -3.382 -0.331 -0.152
H 4.119 -0.357 -0.741
C -1.092 -1.332 3.026
C -2.156 0.245 1.532
H 1.311 -0.117 -3.618
H -3.361 1.922 1.421
H 0.591 0.088 3.175
H -1.215 -1.785 4.008
H -4.941 0.101 1.816
O -0.826 0.623 1.814
C -2.430 -1.066 2.335
H -0.216 1.569 -0.104
C -0.356 0.862 -0.927
C 3.374 -0.702 -3.392
H 3.166 1.734 -2.070
H 2.248 -2.181 -2.315
H 2.229 0.920 -0.038
C -2.385 0.072 0.043
C 2.079 0.285 -0.919
H 4.349 -0.210 -3.311
SMILES: C(=N/[C@H]1C[C@H]2CCCC[C@H]2CO1)/[C@@]12NCC[C@@H]1CCO2